## Proton affinities, computed (isolated molecules, 298.15 K, ±0.5 kcal/mol)

### N#Cc1cccnc1O

ion formed: atom; proton affinity (kcal/mol)
- N#Cc1ccc[nH+]c1O: N; 208.2
- [NH+]#Cc1cccnc1O: N; 193.7
- N#Cc1cccnc1[OH2+]: O; 167.0

### NC(=O)c1cccnc1

- NC(=O)c1ccc[nH+]c1: N; 219.7
- NC(=[OH+])c1cccnc1: O; 206.8

### NCc1cccnc1

- NCc1ccc[nH+]c1: N; 228.4
- [NH3+]Cc1cccnc1: N; 215.5

### Nc1cccnc1C=O

- Nc1ccc[nH+]c1C=O: N; 220.0
- Nc1cccnc1C=[OH+]: O; 206.7
- [NH3+]c1cccnc1C=O: N; 206.1